## Reaction thermochemistry (calculated, isolated molecules, 298.15 K, ±5 kJ/mol)

reaction: ΔH (kJ/mol) | Gibbs energy of reaction (kJ/mol)
CSc1ccc(C(=O)Nc2cccnc2)c2cc(S)c(NN)cc12 + OO → CS(=O)c1ccc(C(=O)Nc2cccnc2)c2cc(S)c(NN)cc12 + O: -210 | -203
CSc1ccc(C(=O)Nc2cccnc2)c2cc(S)c(NN)cc12 + C → CSc1ccc(C)c2cc(S)c(NN)cc12 + O=CNc1cccnc1: 25 | 12
CSc1ccc(C(=O)Nc2cccnc2)c2cc(S)c(NN)cc12 + ClCl → CSc1ccc(C(=O)Nc2cccnc2)c2cc(S)c(NN)c(Cl)c12 + Cl: -77 | -71
CSc1ccc(C(=O)Nc2cccnc2)c2cc(S)c(NN)cc12 + O → CSc1ccc(C(=O)O)c2cc(S)c(NN)cc12 + Nc1cccnc1: 8 | -1
CSc1ccc(C(=O)Nc2cccnc2)c2cc(S)c(NN)cc12 + O[N+](=O)[O-] → CSc1ccc(C(=O)Nc2cccnc2)c2cc(S)c(NN)c([N+](=O)[O-])c12 + O: -66 | -56
CSc1ccc(C(=O)Nc2cccnc2)c2cc(S)c(NN)cc12 + O[N+](=O)[O-] → CSc1ccc(C(=O)Nc2cccnc2)c2c([N+](=O)[O-])c(S)c(NN)cc12 + O: -85 | -75
CSc1ccc(C(=O)Nc2cccnc2)c2cc(S)c(NN)cc12 + ClCl → NNc1cc2c(SCCl)ccc(C(=O)Nc3cccnc3)c2cc1S + Cl: -112 | -106
CSc1ccc(C(=O)Nc2cccnc2)c2cc(S)c(NN)cc12 + ClCl → CSc1cc(Cl)c(C(=O)Nc2cccnc2)c2cc(S)c(NN)cc12 + Cl: -115 | -113
CSc1ccc(C(C)C)c2ccc(C=O)cc12 + O[N+](=O)[O-] → CSc1cc([N+](=O)[O-])c(C(C)C)c2ccc(C=O)cc12 + O: -99 | -92
CSc1ccc(C(C)C)c2ccc(C=O)cc12 + NO → CSc1ccc(C(C)C)c2ccc(C=NO)cc12 + O: -53 | -47
CSc1ccc(C(C)C)c2ccc(C=O)cc12 + C#N → CSc1ccc(C(C)C)c2ccc(C(O)C#N)cc12: -35 | 12
CSc1ccc(C(C)C)c2ccc(C=O)cc12 + ClCl → CC(C)c1ccc(SCCl)c2cc(C=O)ccc12 + Cl: -114 | -109
CSc1ccc(C(C)C)c2ccc(C=O)cc12 + ClCl → CSc1ccc(C(C)CCl)c2ccc(C=O)cc12 + Cl: -120 | -116
CSc1ccc(C(C)C)c2ccc(C=O)cc12 + CO → COC(O)c1ccc2c(C(C)C)ccc(SC)c2c1: -33 | 21
CSc1ccc(C(C)C)c2ccc(C=O)cc12 + [H][H] → CSc1ccc(C(C)C)c2ccc(CO)cc12: -57 | -22
CSc1ccc(C(C)C)c2ccc(C=O)cc12 + OO → CC(C)c1ccc(S(C)=O)c2cc(C=O)ccc12 + O: -211 | -204
CSc1ccc(C(OC(F)(F)F)c2ccccc2)cc1 + O[N+](=O)[O-] → CSc1ccc(C(OC(F)(F)F)c2cccc([N+](=O)[O-])c2)cc1 + O: -125 | -117
CSc1ccc(C(OC(F)(F)F)c2ccccc2)cc1 + O[N+](=O)[O-] → CSc1ccc(C(OC(F)(F)F)c2ccccc2)c([N+](=O)[O-])c1 + O: -116 | -108
CSc1ccc(C(OC(F)(F)F)c2ccccc2)cc1 + ClCl → FC(F)(F)OC(c1ccccc1)c1ccc(SCCl)cc1 + Cl: -110 | -106
CSc1ccc(C(OC(F)(F)F)c2ccccc2)cc1 + C → CSc1ccc(C)cc1 + FC(F)(F)OCc1ccccc1: 22 | 4
CSc1ccc(C(OC(F)(F)F)c2ccccc2)cc1 + ClCl → CSc1ccc(C(OC(F)(F)F)c2cccc(Cl)c2)cc1 + Cl: -122 | -119
CSc1ccc(C(OC(F)(F)F)c2ccccc2)cc1 + C → CSc1ccc(COC(F)(F)F)cc1 + Cc1ccccc1: 18 | 3
CSc1ccc(C(OC(F)(F)F)c2ccccc2)cc1 + ClCl → CSc1ccc(C(OC(F)(F)F)c2ccccc2Cl)cc1 + Cl: -123 | -119
CSc1ccc(C(OC(F)(F)F)c2ccccc2)cc1 + OO → CS(=O)c1ccc(C(OC(F)(F)F)c2ccccc2)cc1 + O: -210 | -204